Relaxed molecules, calculated positions (Å). Atoms in no particular order

atom x y z
O1 -1.085 1.979 1.138
H2 2.266 -1.660 1.236
H3 -0.666 1.125 3.577
H4 1.273 -3.028 1.755
H5 2.052 -1.995 -2.649
H6 2.092 0.036 -4.060
H7 -0.870 -3.184 -1.307
C8 1.577 0.049 -3.110
H9 -2.182 0.502 2.941
H10 -0.266 0.090 0.273
H11 -2.207 1.761 4.203
H12 -1.406 3.822 0.239
C13 1.554 -1.094 -2.316
C14 0.890 -1.089 -1.090
C15 0.940 1.204 -2.683
C16 1.267 -2.094 1.195
C17 -0.572 -2.951 -0.285
H18 -0.347 3.282 -1.810
C19 -0.973 2.848 0.074
C20 -1.678 2.457 2.271
C21 0.273 1.240 -1.452
H22 0.961 2.093 -3.300
H23 -1.302 -2.251 0.125
H24 1.523 -3.062 -0.690
H25 -0.612 -3.867 0.304
C26 0.829 -2.343 -0.246
C27 -0.368 2.498 -1.065
H28 0.583 -1.410 1.698
C29 -1.690 1.393 3.324
C30 0.254 0.079 -0.671
O31 -2.110 3.570 2.379

Bonds of each atom but hydrogen, with their lengths:
O1: C19 1.378, C20 1.365
C8: H6 1.081, C13 1.392, C15 1.386
C13: H5 1.082, C8 1.392, C14 1.394
C14: C13 1.394, C26 1.513, C30 1.394
C15: C8 1.386, C21 1.401, H22 1.082
C16: H2 1.090, H4 1.089, C26 1.527, H28 1.090
C17: H7 1.090, H23 1.091, H25 1.090, C26 1.528
C19: O1 1.378, H12 1.079, C27 1.336
C20: O1 1.365, C29 1.497, O31 1.199
C21: C15 1.401, C27 1.464, C30 1.399
C26: C14 1.513, C16 1.527, C17 1.528, H24 1.093
C27: H18 1.082, C19 1.336, C21 1.464
C29: H3 1.088, H9 1.087, H11 1.084, C20 1.497
C30: H10 1.078, C14 1.394, C21 1.399
O31: C20 1.199

Double bonds: C19=C27, C20=O31
Aromatic bonds: C8:C13, C8:C15, C13:C14, C14:C30, C15:C21, C21:C30

C19=C27 Z: O1 and C21 on the same side

SMILES: CC(=O)O/C=C\c1cccc(C(C)C)c1

Atoms in the order of the SMILES: C29, C20, O31, O1, C19, C27, C21, C15, C8, C13, C14, C26, C16, C17, C30


atom x y z
H1 1.363 0.370 -0.462
H2 0.770 0.324 1.231
F3 -1.461 -0.768 0.694
S4 -0.339 -1.717 -1.412
C5 0.495 0.386 0.182
Br6 -0.373 2.108 -0.055
C7 -0.453 -0.703 -0.179

Bonds of each atom but hydrogen, with their lengths:
F3: C7 1.335
S4: C7 1.600
C5: H1 1.081, H2 1.086, Br6 1.943, C7 1.488
Br6: C5 1.943
C7: F3 1.335, S4 1.600, C5 1.488

Double bond: S4=C7

SMILES: FC(=S)CBr

Atoms in the order of the SMILES: F3, C7, S4, C5, Br6


atom x y z
H1 3.943 -0.644 4.710
O2 1.958 0.467 1.819
H3 -3.119 0.221 -2.350
H4 3.948 -0.849 2.935
O5 -2.524 1.340 -0.389
C6 -0.822 0.460 1.899
C7 -0.034 -0.272 2.964
H8 0.172 -0.541 0.307
C9 -1.025 0.334 -1.938
O10 2.126 -0.458 3.857
C11 -2.128 0.018 -2.726
H12 -0.341 0.069 3.949
O13 -1.432 1.471 2.181
C14 0.444 -0.464 -3.692
H15 1.429 -0.653 -4.090
H16 1.121 0.348 -1.834
F17 -0.505 -1.303 -5.669
H18 -1.536 -0.940 0.479
H19 -0.507 1.764 -0.454
C20 3.548 -0.278 3.769
C21 -1.957 -0.537 -3.992
H22 -2.565 1.720 0.495
C23 1.447 -0.034 2.789
H24 -0.207 -1.348 2.901
C25 -0.675 -0.769 -4.447
C26 0.256 0.092 -2.434
H27 3.785 0.773 3.632
H28 -2.802 -0.782 -4.619
C29 -0.812 -0.118 0.508
C30 -1.188 0.912 -0.556

Bonds of each atom but hydrogen, with their lengths:
O2: C23 1.205
O5: H22 0.963, C30 1.413
C6: C7 1.514, O13 1.214, C29 1.506
C7: C6 1.514, H12 1.087, C23 1.510, H24 1.092
C9: C11 1.392, C26 1.395, C30 1.507
O10: C20 1.436, C23 1.335
C11: H3 1.079, C9 1.392, C21 1.393
O13: C6 1.214
C14: H15 1.079, C25 1.384, C26 1.388
F17: C25 1.344
C20: H1 1.084, H4 1.087, O10 1.436, H27 1.086
C21: C11 1.393, C25 1.380, H28 1.080
C23: O2 1.205, C7 1.510, O10 1.335
C25: C14 1.384, F17 1.344, C21 1.380
C26: C9 1.395, C14 1.388, H16 1.083
C29: C6 1.506, H8 1.090, H18 1.096, C30 1.528
C30: O5 1.413, C9 1.507, H19 1.095, C29 1.528

Double bonds: O2=C23, C6=O13
Aromatic bonds: C9:C11, C9:C26, C11:C21, C14:C25, C14:C26, C21:C25

C30 [C@H]: H19, O5, C9 anticlockwise seen from C29

SMILES: COC(=O)CC(=O)C[C@H](O)c1ccc(F)cc1

Atoms in the order of the SMILES: C20, O10, C23, O2, C7, C6, O13, C29, C30, O5, C9, C26, C14, C25, F17, C21, C11


atom x y z
C1 0.128 0.094 -0.943
H2 -0.095 -0.751 -1.600
H3 -0.282 -1.602 2.778
H4 1.067 -2.380 1.010
C5 -1.318 1.977 -3.534
H6 -1.447 2.314 -4.532
C7 -1.180 1.602 -2.396
H8 0.939 -0.357 3.046
H9 1.928 -1.674 -0.364
C10 -0.094 -0.526 2.734
C11 1.462 -1.454 0.593
H12 2.231 -1.096 1.279
C13 -0.989 1.129 -1.027
H14 -1.915 0.697 -0.651
N15 -0.352 0.005 1.405
C16 0.366 -0.429 0.447
H17 -0.759 1.968 -0.371
H18 -0.752 -0.036 3.445
H19 1.062 0.520 -1.320

Bonds of each atom but hydrogen, with their lengths:
C1: H2 1.093, C13 1.525, C16 1.504, H19 1.094
C5: H6 1.061, C7 1.206
C7: C5 1.206, C13 1.461
C10: H3 1.093, H8 1.092, N15 1.454, H18 1.086
C11: H4 1.090, H9 1.087, H12 1.091, C16 1.508
C13: C1 1.525, C7 1.461, H14 1.089, H17 1.090
N15: C10 1.454, C16 1.273
C16: C1 1.504, C11 1.508, N15 1.273

Double bond: N15=C16
Triple bond: C5#C7

C16=N15 E: C1 and C10 on opposite sides

SMILES: C#CCC/C(C)=N/C

Atoms in the order of the SMILES: C5, C7, C13, C1, C16, C11, N15, C10


atom x y z
C1 -0.437 1.960 1.829
H2 2.105 -0.009 0.236
H3 0.592 -2.542 -0.579
O4 -0.473 0.650 1.450
H5 -0.431 2.140 2.887
H6 -1.763 -1.832 0.619
N7 -1.751 -1.445 -0.315
H8 2.115 -0.715 -1.389
C9 0.648 -1.582 -0.063
H10 -0.791 -1.248 -2.362
C11 -0.516 -0.717 -0.553
H12 -2.540 -0.815 -0.395
H13 -0.390 3.843 0.753
C14 1.984 -0.927 -0.334
H15 0.542 -1.766 1.007
C16 -0.448 1.903 -0.400
C17 -0.420 2.768 0.744
Cl18 3.317 -2.011 0.157
C19 -0.482 0.640 0.087
O20 -0.418 -0.468 -1.941
H21 -0.439 2.173 -1.440

Bonds of each atom but hydrogen, with their lengths:
C1: O4 1.364, H5 1.073, C17 1.353
O4: C1 1.364, C19 1.363
N7: H6 1.011, C11 1.453, H12 1.013
C9: H3 1.091, C11 1.531, C14 1.512, H15 1.091
C11: N7 1.453, C9 1.531, C19 1.501, O20 1.414
C14: H2 1.087, H8 1.084, C9 1.512, Cl18 1.787
C16: C17 1.434, C19 1.354, H21 1.075
C17: C1 1.353, H13 1.075, C16 1.434
Cl18: C14 1.787
C19: O4 1.363, C11 1.501, C16 1.354
O20: H10 0.962, C11 1.414

Aromatic bonds: C1:O4, C1:C17, O4:C19, C16:C17, C16:C19

SMILES: N[C@](O)(CCCl)c1ccco1

Atoms in the order of the SMILES: N7, C11, O20, C9, C14, Cl18, C19, C16, C17, C1, O4


atom x y z
F1 -2.271 -1.214 0.214
F2 -1.364 -1.851 2.098
C3 -0.807 0.305 1.289
H4 1.396 2.559 -0.891
H5 -0.787 -0.071 -1.620
O6 0.754 1.849 -0.890
C7 0.695 -1.062 -0.384
C8 0.271 -0.333 -1.660
C9 1.081 0.918 -1.917
H10 -1.136 0.989 0.503
H11 0.091 -1.965 -0.274
H12 0.836 1.331 -2.897
H13 0.219 0.838 2.791
H14 0.397 -1.013 -2.503
H15 -2.730 -0.409 1.986
C16 -1.865 -0.775 1.438
H17 2.148 0.683 -1.896
O18 -0.698 0.978 2.507
H19 1.741 -1.364 -0.447
O20 1.475 -0.117 1.659
C21 0.552 -0.276 0.891

Bonds of each atom but hydrogen, with their lengths:
F1: C16 1.362
F2: C16 1.358
C3: H10 1.093, C16 1.519, O18 1.396, C21 1.531
O6: H4 0.957, C9 1.424
C7: C8 1.530, H11 1.092, H19 1.091, C21 1.505
C8: H5 1.091, C7 1.530, C9 1.512, H14 1.090
C9: O6 1.424, C8 1.512, H12 1.091, H17 1.093
C16: F1 1.362, F2 1.358, C3 1.519, H15 1.087
O18: C3 1.396, H13 0.970
O20: C21 1.211
C21: C3 1.531, C7 1.505, O20 1.211

Double bond: O20=C21

C3 [C@H]: H10, O18, C16 anticlockwise seen from C21

SMILES: O=C(CCCO)[C@H](O)C(F)F

Atoms in the order of the SMILES: O20, C21, C7, C8, C9, O6, C3, O18, C16, F1, F2